Computed bonds broken and formed (gas phase, 298.15 K, bond dissociation enthalpies in kJ/mol, machine-learned potential, ±2 kJ/mol)

O=C1CCC(Cl)CC1Cl + ammonia, N → NC1(Cl)CC(Cl)CCC1=O + hydrogen, [H][H]; broken C-H in O=C1CCC(Cl)CC1Cl 369, N-H in ammonia, N 449; formed C-N in NC1(Cl)CC(Cl)CCC1=O 344, H-H in hydrogen, [H][H] 435; ΔH 818 - 779 = 39 kJ/mol

O=CCCS + chlorine, ClCl → hydrogen chloride, Cl + O=CCC(S)Cl; broken H-C in O=CCCS 395, Cl-Cl in chlorine, ClCl 242; formed H-Cl in hydrogen chloride, Cl 431, C-Cl in O=CCC(S)Cl 317; ΔH 637 - 748 = -111 kJ/mol

C=CCNC=CF + hydrogen, [H][H] → ethylene, C=C + CNC=CF; broken C-C in C=CCNC=CF 384, H-H in hydrogen, [H][H] 435; formed C-H in ethylene, C=C 462, C-H in CNC=CF 382; ΔH 819 - 844 = -25 kJ/mol

CN(C)c1cccc(C(=O)OCC#N)c1 + hydrogen sulfide, S → CN(C)c1cccc(S)c1 + N#CCOC=O; broken C-C in CN(C)c1cccc(C(=O)OCC#N)c1 462, S-H in hydrogen sulfide, S 380; formed C-S in CN(C)c1cccc(S)c1 367, C-H in N#CCOC=O 421; ΔH 842 - 788 = 54 kJ/mol

CC(=O)OC1CCC(=O)O1 + ammonia, N → NC1CCC(=O)O1 + acetic acid, CC(=O)O; broken C-O in CC(=O)OC1CCC(=O)O1 382, N-H in ammonia, N 449; formed C-N in NC1CCC(=O)O1 383, O-H in acetic acid, CC(=O)O 457; ΔH 831 - 840 = -9 kJ/mol

COC(=O)c1ccnc(Cl)n1 + hydrogen chloride, Cl → COC(=O)c1cc(Cl)nc(Cl)n1 + hydrogen, [H][H]; broken C-H in COC(=O)c1ccnc(Cl)n1 452, Cl-H in hydrogen chloride, Cl 431; formed C-Cl in COC(=O)c1cc(Cl)nc(Cl)n1 387, H-H in hydrogen, [H][H] 435; ΔH 883 - 822 = 61 kJ/mol

Cc1ccc(C2CC2Cl)cc1 + hydrogen sulfide, S → Cc1ccc(S)cc1 + chlorocyclopropane, ClC1CC1; broken C-C in Cc1ccc(C2CC2Cl)cc1 467, S-H in hydrogen sulfide, S 380; formed C-S in Cc1ccc(S)cc1 367, C-H in chlorocyclopropane, ClC1CC1 453; ΔH 847 - 820 = 27 kJ/mol

C=Cc1ccc2cccnc2c1 + hydrogen fluoride, F → C=CF + c1ccc2ncccc2c1; broken C-C in C=Cc1ccc2cccnc2c1 487, F-H in hydrogen fluoride, F 570; formed C-F in C=CF 519, C-H in c1ccc2ncccc2c1 472; ΔH 1057 - 991 = 66 kJ/mol